Distorted molecules: calculated positions (Å), relaxed positions (Å), forces (eV/Å, ±0.009) and work on the way back, half of force times distance (eV); atoms in the order of the SMILES, hydrogens last

## C#CCNC(=O)NC(C)(C)C

atom  x (Å)  y (Å)  z (Å)  x0 (Å)  y0 (Å)  z0 (Å)  Fx (eV/Å)  Fy (eV/Å)  Fz (eV/Å)  work (eV)
C1    0.19   1.22   -4.52  0.19    1.22    -4.52   0.18       -0.08      -0.20      0.00
C2    -0.67  1.10   -3.69  -0.67   1.10    -3.69   1.32       1.09       -0.83      0.00
C3    -1.62  1.19   -2.64  -1.70   0.99    -2.64   -2.54      -7.23      0.28       0.82
N4    -1.19  1.22   -1.31  -1.19   1.22    -1.31   0.88       2.07       0.73       0.00
C5    -0.67  0.13   -0.62  -0.67   0.13    -0.62   -0.01      -0.38      -0.27      0.00
O6    -0.88  -1.01  -0.97  -0.88   -1.01   -0.97   -0.02      0.07       -0.03      0.00
N7    0.07   0.48   0.48   0.07    0.48    0.48    -0.08      0.06       -0.08      0.00
C8    0.52   -0.49  1.49   0.52    -0.49   1.49    -0.03      -0.03      0.01       0.00
C9    1.22   0.33   2.57   1.22    0.33    2.57    -0.02      0.01       0.00       0.00
C10   1.52   -1.46  0.86   1.52    -1.46   0.86    0.01       -0.01      -0.01      0.00
C11   -0.66  -1.24  2.09   -0.66   -1.24   2.09    0.00       -0.02      -0.01      0.00
H12   0.94   1.30   -5.26  0.94    1.30    -5.26   -0.04      -0.12      -0.02      0.00
H13   -2.12  -0.01  -2.65  -2.12   -0.01   -2.65   1.13       2.92       -0.15      0.00
H14   -2.50  1.70   -2.85  -2.50   1.70    -2.85   -1.05      1.58       -0.23      0.00
H15   -0.66  2.08   -1.21  -0.66   2.08    -1.21   0.27       0.02       0.82       0.00
H16   -0.07  1.42   0.82   -0.07   1.42    0.82    0.00       0.02       -0.02      0.00
H17   0.53   1.04   3.02   0.53    1.04    3.02    0.01       0.00       0.00       0.00
H18   2.06   0.88   2.15   2.06    0.88    2.15    0.00       0.00       0.00       0.00
H19   1.59   -0.32  3.35   1.59    -0.32   3.35    0.00       0.00       -0.01      0.00
H20   1.05   -2.04  0.07   1.05    -2.04   0.07    0.01       0.00       0.01       0.00
H21   1.90   -2.13  1.63   1.90    -2.13   1.63    -0.01      0.00       -0.01      0.00
H22   2.36   -0.91  0.44   2.36    -0.91   0.44    0.00       0.00       -0.01      0.00
H23   -1.36  -0.55  2.56   -1.36   -0.55   2.56    0.00       0.01       0.00       0.00
H24   -0.30  -1.94  2.86   -0.30   -1.94   2.86    0.01       0.00       0.00       0.00
H25   -1.18  -1.81  1.32   -1.18   -1.81   1.32    0.00       0.00       0.01       0.00

Sum of the work: 0.82 eV. Energy above the relaxed shape: 0.99 eV

## Cc1ccc(COC(=S)CBr)cc1

atom  x (Å)  y (Å)  z (Å)  x0 (Å)  y0 (Å)  z0 (Å)  Fx (eV/Å)  Fy (eV/Å)  Fz (eV/Å)  work (eV)
C1    -3.27  -0.44  -2.08  -3.27   -0.44   -2.08   -0.01      -0.04      -0.03      0.00
C2    -1.92  -0.08  -1.55  -1.92   -0.08   -1.55   -0.36      -0.19      -0.17      0.00
C3    -0.90  -1.03  -1.48  -0.90   -1.03   -1.48   -0.02      -0.04      -0.01      0.00
C4    0.35   -0.70  -0.96  0.35    -0.70   -0.96   0.26       -0.38      -0.03      0.00
C5    0.60   0.59   -0.50  0.60    0.59    -0.50   1.12       -2.14      -0.25      0.00
C6    1.95   0.94   0.05   1.95    0.94    0.05    -0.10      0.16       0.02       0.00
O7    2.36   0.01   1.07   2.36    0.01    1.07    -0.02      0.00       -0.07      0.00
C8    1.84   0.14   2.29   1.84    0.14    2.29    -0.03      0.00       0.05       0.00
S9    0.89   1.34   2.82   0.89    1.34    2.82    0.01       -0.01      -0.02      0.00
C10   2.27   -1.01  3.15   2.27    -1.01   3.15    0.01       0.01       -0.02      0.00
Br11  1.34   -2.62  2.59   1.34    -2.62   2.59    0.00       0.00       0.00       0.00
C12   -0.43  1.44   -0.60  -0.41   1.54    -0.56   1.22       6.25       2.34       0.37
C13   -1.65  1.21   -1.09  -1.65   1.21    -1.09   -1.80      -1.32      -1.03      0.00
H14   -3.20  -1.21  -2.85  -3.20   -1.21   -2.85   -0.01      -0.01      -0.01      0.00
H15   -3.91  -0.83  -1.29  -3.91   -0.83   -1.29   0.01       0.01       0.00       0.00
H16   -3.77  0.42   -2.52  -3.77   0.42    -2.52   0.01       -0.01      0.01       0.00
H17   -1.08  -2.04  -1.84  -1.08   -2.04   -1.84   0.00       0.03       0.01       0.00
H18   1.12   -1.46  -0.90  1.12    -1.46   -0.90   -0.01      -0.06      -0.02      0.00
H19   2.73   0.83   -0.71  2.73    0.83    -0.71   -0.04      -0.01      0.00       0.00
H20   1.97   1.95   0.45   1.97    1.95    0.45    -0.02      0.02       -0.01      0.00
H21   3.33   -1.21  3.03   3.33    -1.21   3.03    0.00       0.00       0.00       0.00
H22   2.01   -0.83  4.18   2.01    -0.83   4.18    -0.01      0.00       0.02       0.00
H23   -0.23  2.54   -0.18  -0.23   2.54    -0.18   -0.41      -2.29      -0.87      0.00
H24   -2.43  1.96   -1.13  -2.43   1.96    -1.13   0.20       0.05       0.08       0.00

Sum of the work: 0.37 eV. Energy above the relaxed shape: 0.38 eV

## C=CC[C@H]1NC(=O)[C@@H]1C1CC1

atom  x (Å)  y (Å)  z (Å)  x0 (Å)  y0 (Å)  z0 (Å)  Fx (eV/Å)  Fy (eV/Å)  Fz (eV/Å)  work (eV)
C1    3.91   0.45   -0.30  3.93    0.51    -0.28   1.45       5.67       3.21       0.22
C2    2.96   -0.08  -0.93  2.91    -0.07   -0.91   -6.39      -1.96      -3.20      0.12
C3    1.46   0.59   -1.12  1.56    0.56    -1.07   4.56       -3.14      5.09       0.40
C4    0.50   -0.24  -0.33  0.51    -0.17   -0.26   0.04       12.34      5.36       0.62
N5    0.73   -0.06  1.19   0.67    -0.04   1.19    -9.85      2.25       -8.36      0.32
C6    -0.49  0.56   1.40   -0.51   0.59    1.41    0.92       0.17       0.16       -0.01
O7    -1.05  0.98   2.36   -1.05   1.01    2.41    -0.02      0.07       0.96       0.03
C8    -0.90  0.61   -0.03  -0.87   0.54    -0.09   1.45       -3.92      -1.74      0.21
C9    -2.05  -0.26  -0.42  -2.10   -0.23   -0.46   -1.36      3.09       -3.84      0.16
C10   -2.52  -1.34  0.33   -2.54   -1.39   0.39    -0.79      -4.16      3.60       0.22
C11   -3.37  -0.09  0.37   -3.34   -0.12   0.38    0.41       -1.84      -1.89      0.02
H12   3.75   1.55   0.17   3.84    1.51    0.13    0.59       -2.66      -1.14      0.10
H13   4.85   0.02   -0.18  4.88    0.00    -0.16   1.63       -0.77      0.35       0.04
H14   3.00   -1.11  -1.34  3.03    -1.08   -1.30   0.30       0.65       0.18       0.02
H15   1.21   0.53   -2.04  1.26    0.53    -2.13   -1.39      -0.30      -6.13      0.24
H16   1.57   1.57   -0.84  1.60    1.60    -0.76   -0.19      2.19       0.91       0.07
H17   0.52   -1.11  -0.59  0.41    -1.21   -0.57   -0.59      -9.78      -2.83      0.49
H18   1.35   -0.22  1.76   1.44    -0.26   1.81    8.41       -2.37      7.22       0.61
H19   -0.86  1.56   -0.50  -0.88   1.54    -0.53   -0.19      0.78       -0.26      0.00
H20   -2.25  -0.37  -1.56  -2.25   -0.34   -1.52   0.67       0.43       2.06       0.05
H21   -2.00  -1.60  1.31   -1.97   -1.61   1.28    -0.69      0.39       -1.41      0.01
H22   -2.97  -2.28  -0.11  -2.95   -2.26   -0.11   0.76       1.40       0.24       0.02
H23   -3.34  0.44   1.25   -3.28   0.50    1.26    0.18       1.24       1.73       0.05
H24   -4.33  -0.18  -0.11  -4.29   -0.12   -0.13   0.06       0.24       -0.28      0.01

Sum of the work: 4.01 eV. Energy above the relaxed shape: 3.71 eV

## Nc1ccc(CC(=O)NCCCO)cc1

atom  x (Å)  y (Å)  z (Å)  x0 (Å)  y0 (Å)  z0 (Å)  Fx (eV/Å)  Fy (eV/Å)  Fz (eV/Å)  work (eV)
N1    2.70   3.25   -3.41  2.70    3.24    -3.38   5.53       -1.84      6.51       0.11
C2    2.25   2.20   -2.63  2.25    2.18    -2.58   1.96       1.29       2.09       0.04
C3    2.81   1.90   -1.36  2.92    1.85    -1.41   2.36       2.01       -1.77      0.12
C4    2.47   0.82   -0.66  2.51    0.75    -0.65   -0.92      -3.80      3.36       0.13
C5    1.44   -0.05  -1.09  1.43    -0.03   -1.05   1.17       3.65       -0.50      0.02
C6    0.99   -1.15  -0.26  0.97    -1.20   -0.21   -1.24      0.73       1.96       0.04
C7    -0.45  -0.94  0.35   -0.42   -0.95   0.33    6.40       2.29       4.58       0.04
O8    -1.35  -1.12  -0.32  -1.42   -1.15   -0.36   -6.75      -1.44      -4.46      0.35
N9    -0.55  -0.39  1.65   -0.49   -0.46   1.58    6.63       -2.19      -3.45      0.40
C10   -1.72  0.02   2.18   -1.73   -0.03   2.20    0.98       -1.29      6.31       0.09
C11   -2.44  -1.32  3.00   -2.41   -1.11   3.03    2.50       11.92      4.71       1.36
C12   -2.62  -2.39  2.22   -2.79   -2.34   2.21    -13.60     -0.19      1.26       1.14
O13   -3.72  -2.17  1.10   -3.66   -2.02   1.14    3.09       1.37       0.25       0.20
C14   0.88   0.49   -2.25  0.76    0.31    -2.23   -7.90      -14.65     6.15       1.85
C15   1.21   1.39   -2.99  1.17    1.39    -2.99   2.23       8.23       -7.20      -0.04
H16   3.30   3.93   -2.88  3.19    3.96    -2.88   -1.34      -1.03      -1.39      0.06
H17   2.14   3.52   -4.05  1.99    3.63    -3.98   -4.21      2.68       -5.13      0.28
H18   3.76   2.32   -1.03  3.77    2.44    -1.08   -0.42      0.79       -0.30      0.05
H19   2.96   0.53   0.37   3.04    0.51    0.26    -0.57      0.92       -2.12      0.08
H20   0.91   -2.03  -0.79  0.91    -2.11   -0.82   -0.16      -1.92      -1.17      0.09
H21   1.75   -1.26  0.48   1.67    -1.38   0.60    0.40       -0.38      0.81       0.06
H22   0.45   -0.29  1.98   0.38    -0.31   2.07    -2.28      0.30       0.41       0.10
H23   -1.47  0.93   2.82   -1.52   0.85    2.81    -1.17      -1.30      -0.55      0.08
H24   -2.30  0.19   1.42   -2.40   0.29    1.39    -3.66      1.67       -3.99      0.33
H25   -3.37  -0.64  3.46   -3.31   -0.68   3.47    1.90       -2.80      -1.01      0.11
H26   -1.61  -1.33  3.79   -1.75   -1.42   3.85    -1.59      -0.89      -0.73      0.13
H27   -3.33  -2.97  2.89   -3.32   -3.04   2.85    1.31       -0.65      -0.93      0.05
H28   -1.99  -2.88  1.80   -1.89   -2.84   1.84    8.06       -5.60      -4.36      0.20
H29   -3.18  -1.62  0.44   -3.10   -1.67   0.43    -1.16      -1.11      0.95       -0.02
H30   -0.16  -0.38  -2.59  -0.09   -0.28   -2.54   2.95       2.96       0.63       0.27
H31   0.69   1.57   -3.89  0.64    1.64    -3.90   -0.50      0.25       -0.94      0.03

Sum of the work: 7.75 eV. Energy above the relaxed shape: 7.68 eV